## Calculated deprotonation enthalpies (gas phase, 298.15 K, ±0.5 kcal/mol)

### N#CCN1CC1

ion formed,atom,deprotonation enthalpy (kcal/mol)
N#C[CH-]N1CC1,C,373.1

### CC(=O)OCC(CCCc1ccccc1)C(C)C

ion formed,atom,deprotonation enthalpy (kcal/mol)
[CH2-]C(=O)OCC(CCCc1ccccc1)C(C)C,C,368.4

### CC(C)C1CC(S)OC1=O

ion formed,atom,deprotonation enthalpy (kcal/mol)
CC(C)C1CC([S-])OC1=O,S,337.5
CC(C)[C-]1CC(S)OC1=O,C,360.6